**Enthalpies of isomers of C7H13BrFN7 (calculated, gas phase, 298.15 K, machine-learned potential, ±0.3 kcal/mol)**

{"isomer": "NN[C@@H]1C[C@H](Cn2cnnn2)N[C@@H](Br)[C@@H]1F", "delta_h_relative_to_the_lowest_isomer_listed_kcal_per_mol": 0.0}
{"isomer": "NN[C@@H]1C[C@@H](Cn2cnnn2)N[C@@H](Br)[C@@H]1F", "delta_h_relative_to_the_lowest_isomer_listed_kcal_per_mol": 0.3}
{"isomer": "NN[C@@H]1C[C@@H](Cn2cnnn2)N[C@H](Br)[C@@H]1F", "delta_h_relative_to_the_lowest_isomer_listed_kcal_per_mol": 2.6}
{"isomer": "NN[C@@H]1C[C@@H](Cn2cnnn2)N[C@@H](Br)[C@H]1F", "delta_h_relative_to_the_lowest_isomer_listed_kcal_per_mol": 6.6}